# Computed tautomers (gas phase, 298.15 K, ±1.2 kJ/mol)

tautomer A,tautomer B,ΔH (A to B) (kJ/mol),ΔG (A to B) (kJ/mol)
OC(F)=C1CO1,O=C(F)C1CO1,-155,-153
OC([SiH3])=C1CO1,O=C([SiH3])C1CO1,-58,-57
C=C(O)C1CO1,acetyloxirane (CC(=O)C1CO1),-40,-44
CC(O)=C1CO1,acetyloxirane (CC(=O)C1CO1),-89,-88